Fish of single atoms of Br and K, K6Br8, calculated

Start (Å):
K 5.86 1.52 0.15
Br 3.19 2.74 0.02
K 0.50 4.07 0.10
K -1.81 2.61 0.04
Br -4.09 0.65 -0.03
K -6.47 -1.35 -0.02
Br -8.72 -2.98 0.03
Br -8.65 0.04 0.04
Br -8.51 3.04 0.06
Br -6.45 1.39 -0.08
Br -2.00 -2.70 -0.06
K 0.54 -4.26 0.09
Br 3.18 -2.76 0.03
K 5.90 -1.43 -0.03

Relaxed: K6Br8
Energy released: 1294 kJ/mol, ±2%

Relaxed positions (Å):
K 3.05 0.47 -2.64
Br 1.29 1.01 -0.25
K -1.63 1.12 1.07
K -4.15 -2.08 1.22
Br -4.41 0.90 2.58
K -6.10 0.82 -0.27
Br -3.26 -0.12 -1.35
Br -7.03 -2.01 0.27
Br -4.05 5.21 -0.24
Br -4.23 3.25 1.12
Br -0.93 -2.12 1.48
K -0.64 -1.68 -1.65
Br 2.46 -2.43 -2.02
K 2.08 -1.77 1.04

Heated to 2200 K, 1.5 ps at each temperature: K6Br6 and Br2